Computed bonds broken and formed (gas phase, 298.15 K, bond dissociation enthalpies in kcal/mol, ±0.6 kcal/mol):

O=S(=O)(CCc1ccccc1)NCS + F → O=S(=O)(CCc1ccccc1)NCF + S: ΔH 1.7 kcal/mol
  broken: C-S in O=S(=O)(CCc1ccccc1)NCS 68.8, F-H in F 136.3
  formed: C-F in O=S(=O)(CCc1ccccc1)NCF 112.5, S-H in S 90.9